## Bond lengths and angles, calculated (gas phase, atoms numbered as in the SMILES, hydrogens last)

### COc1cc([C@@H](N)c2cnno2)nc(S(C)(=O)=O)c1

bond,length (Å)
C1-O2,1.423
O2-C3,1.342
C3:C4,1.398
C4:C5,1.383
C5-C6,1.519
C6-N7,1.455
C6-C8,1.498
C8:C9,1.354
C9:N10,1.377
N10:N11,1.251
N11:O12,1.441
C5:N13,1.340
N13:C14,1.322
C14-S15,1.787
S15-C16,1.762
S15=O17,1.435
S15=O18,1.431
C14:C19,1.387
C19:C3,1.393
O12:C8,1.332

angle,value (degrees)
C1-O2-C3,117.0
O2-C3-C4,116.5
O2-C3-C19,124.5
C4-C3-C19,119.0
C3-C4-C5,118.8
C4-C5-C6,121.9
C4-C5-N13,123.3
C6-C5-N13,114.8
C5-C6-N7,111.2
C5-C6-C8,109.4
N7-C6-C8,113.9
C6-C8-C9,134.0
C6-C8-O12,117.5
C9-C8-O12,108.5

### COc1cc([C@@H](C)n2cccn2)cc([C@H](NN)[C@@H]2CCSN2)c1

bond,length (Å)
C1-O2,1.417
O2-C3,1.358
C3:C4,1.388
C4:C5,1.399
C5-C6,1.514
C6-C7,1.521
C6-N8,1.459
N8:C9,1.351
C9:C10,1.378
C10:C11,1.405
C11:N12,1.332
C5:C13,1.385
C13:C14,1.399
C14-C15,1.510
C15-N16,1.455
N16-N17,1.423
C15-C18,1.526
C18-C19,1.531
C19-C20,1.533
C20-S21,1.837
S21-N22,1.719
C14:C23,1.383
C23:C3,1.399
N12:N8,1.345
N22-C18,1.468

angle,value (degrees)
C1-O2-C3,116.6
O2-C3-C4,124.1
O2-C3-C23,115.6
C4-C3-C23,120.3
C3-C4-C5,119.3
C4-C5-C6,119.7
C4-C5-C13,120.5
C6-C5-C13,119.8
C5-C6-C7,112.0
C5-C6-N8,111.4
C7-C6-N8,110.4
C6-N8-C9,126.4
C6-N8-N12,121.0
C9-N8-N12,112.3

### COc1cc([C@@H](C)n2cccn2)cc([C@H](NN)[C@H]2CCSN2)c1

bond,length (Å)
C1-O2,1.414
O2-C3,1.361
C3:C4,1.398
C4:C5,1.384
C5-C6,1.519
C6-C7,1.519
C6-N8,1.459
N8:C9,1.351
C9:C10,1.379
C10:C11,1.406
C11:N12,1.332
C5:C13,1.397
C13:C14,1.386
C14-C15,1.513
C15-N16,1.452
N16-N17,1.432
C15-C18,1.536
C18-C19,1.545
C19-C20,1.524
C20-S21,1.807
S21-N22,1.719
C14:C23,1.396
C23:C3,1.388
N12:N8,1.342
N22-C18,1.487

angle,value (degrees)
C1-O2-C3,116.6
O2-C3-C4,115.3
O2-C3-C23,124.0
C4-C3-C23,120.7
C3-C4-C5,119.9
C4-C5-C6,122.1
C4-C5-C13,119.3
C6-C5-C13,118.6
C5-C6-C7,115.0
C5-C6-N8,109.7
C7-C6-N8,109.9
C6-N8-C9,127.5
C6-N8-N12,120.0
C9-N8-N12,112.4